Enthalpies of isomers of C4H12O3Si (computed, gas phase, 298.15 K, ±1.5 kJ/mol):

isomer,relative enthalpy (kJ/mol)
OCCOCOC[SiH3],198.6
COC[C@H](O)[C@H](O)[SiH3],168.5
OC[C@H](O)[C@@H](O)C[SiH3],100.2
COCO[SiH2]COC,86.2
OCC[C@H](O)[C@@H](O)[SiH3],126.7
OCCO[SiH2]CCO,0.0
OCCC(O)(O)C[SiH3],61.0
COCCO[SiH2]CO,62.6